# Enthalpies of isomers (computed, isolated molecules, 298.15 K)

## C10H14N4O3S (±1.2 kJ/mol)

isomer                                     ΔH relative to the lowest isomer listed (kJ/mol)
NS(=O)(=O)[C@@H]1CCC[C@@H]1C(=O)Nc1cnccn1  15.9
NS(=O)(=O)[C@@H]1CCC[C@H]1C(=O)Nc1cnccn1   0.0

## C8H9BrO (±1.9 kJ/mol)

isomer                   ΔH relative to the lowest isomer listed (kJ/mol)
C=C/C=C(/C(=O)Br)C1CC1   179.7
C=C/C=C(\Br)C(=O)C(=C)C  174.9
CO[C@@H](Br)c1ccccc1     49.5
OC[C@@H](Br)c1ccccc1     15.1
Oc1cccc(CCBr)c1          0.0

## C9H14NOP (±0.9 kJ/mol)

isomer                          ΔH relative to the lowest isomer listed (kJ/mol)
CP(C)[C@@H]1CC[C@@H](CC#N)C1=O  0.3
CP(C)[C@@H]1CC[C@H](CC#N)C1=O   0.0

## C22H30N2 (±4 kJ/mol)

isomer                                            ΔH relative to the lowest isomer listed (kJ/mol)
NC#CN1CCCC[C@@H](CCC[C@@H]2Cc3ccc4c(c32)CCC4)C1   207.7
c1cc(CC[C@@H]2CCCC[C@@H]3CCCCC[C@H]32)c2ccnnc2c1  0.0